A distorted molecule, computed positions (bohr) and forces (hartree/bohr, ±0.00018). Atoms in the order of the SMILES, hydrogens last

**N/C=C/c1ccco1**

Energy above the relaxed shape: 0.0112 hartree

15
positions, forces
N -0.271 2.083 5.777 0.0403 -0.0417 -0.0130
C -0.487 1.604 3.210 -0.0078 0.0159 -0.0067
C 0.564 -0.315 1.938 -0.0055 0.0011 -0.0291
C 0.404 -0.606 -0.860 -0.0237 0.0275 0.0700
C 1.185 -2.407 -2.389 0.0410 -0.0548 -0.0183
C 0.418 -1.688 -4.853 -0.0058 0.0018 -0.0334
C -0.904 0.489 -4.643 0.0059 -0.0103 0.0401
O -1.005 1.131 -2.076 0.0034 0.0077 -0.0255
H -1.640 3.012 6.548 -0.0292 0.0168 0.0172
H 0.339 0.524 6.758 -0.0076 0.0169 -0.0020
H -1.533 3.075 2.199 0.0050 -0.0071 0.0012
H 1.531 -1.803 2.884 0.0079 -0.0081 0.0077
H 2.354 -4.112 -1.899 -0.0165 0.0248 -0.0047
H 0.781 -2.589 -6.671 0.0001 -0.0002 0.0110
H -1.917 1.715 -5.824 -0.0075 0.0096 -0.0145